Calculated positions (bohr) and forces (hartree/bohr, ±0.00018), one bond to hydrogen stretched or pressed. Atoms in the order of the SMILES, hydrogens last

molecule,bond,relaxed length (bohr),length (bohr),"force on H, away from its neighbour (hartree/bohr)",energy above the relaxed shape (hartree)
N#C[C@@H]1CC[C@@H]1C(N)=O,C6–H15,2.056,2.468,-0.0759,0.0192

N#C[C@@H]1CC[C@@H]1C(N)=O:

atom,x (bohr),y (bohr),z (bohr),Fx (hartree/bohr),Fy (hartree/bohr),Fz (hartree/bohr)
N1,-3.535,-2.843,3.439,-0.0001,0.0000,0.0000
C2,-2.939,-1.306,2.003,0.0004,-0.0001,0.0002
C3,-2.104,0.618,0.225,-0.0002,0.0022,0.0018
C4,-1.982,-0.012,-2.628,0.0007,-0.0006,0.0005
C5,0.456,1.580,-2.777,0.0005,0.0029,0.0005
C6,0.775,1.287,0.103,0.0162,0.0546,0.0336
C7,2.434,-0.948,0.794,0.0023,0.0029,0.0043
N8,2.984,-1.141,3.300,0.0004,-0.0018,-0.0001
O9,3.225,-2.433,-0.767,-0.0010,0.0008,-0.0008
H10,-3.192,2.333,0.550,-0.0001,-0.0002,-0.0003
H11,-1.578,-2.005,-2.919,0.0000,0.0002,0.0001
H12,-3.602,0.555,-3.755,0.0005,0.0002,0.0003
H13,0.074,3.534,-3.288,-0.0001,-0.0002,-0.0002
H14,1.984,0.821,-3.910,0.0006,-0.0001,0.0001
H15,1.437,3.275,1.408,-0.0196,-0.0617,-0.0396
H16,1.937,-0.196,4.567,0.0000,0.0006,-0.0001
H17,3.736,-2.792,3.869,-0.0004,0.0004,-0.0003